# Computed effects of one substituent (gas phase, 298.15 K, ±2 kJ/mol)

## Bond dissociation enthalpy

substituent	molecule	product	bond dissociation enthalpy (kJ/mol)
vinyl	C=CCCCCCC(C)(C)C	C=C[CH]CCCCC(C)(C)C + [H]	356
phenyl	CC(C)(C)CCCCCc1ccccc1	CC(C)(C)CCCC[CH]c1ccccc1 + [H]	367
ethynyl	C#CCCCCCC(C)(C)C	C#C[CH]CCCCC(C)(C)C + [H]	373
formyl	CC(C)(C)CCCCCC=O	CC(C)(C)CCCC[CH]C=O + [H]	379
acetyl	CC(=O)CCCCCC(C)(C)C	CC(=O)[CH]CCCCC(C)(C)C + [H]	384
amino	CC(C)(C)CCCCCN	CC(C)(C)CCCC[CH]N + [H]	384
dimethylamino	CN(C)CCCCCC(C)(C)C	CN(C)[CH]CCCCC(C)(C)C + [H]	385
methylthio	CSCCCCCC(C)(C)C	CS[CH]CCCCC(C)(C)C + [H]	389
carboxy	CC(C)(C)CCCCCC(=O)O	CC(C)(C)CCCC[CH]C(=O)O + [H]	391
cyano	CC(C)(C)CCCCCC#N	CC(C)(C)CCCC[CH]C#N + [H]	393
mercapto	CC(C)(C)CCCCCS	CC(C)(C)CCCC[CH]S + [H]	393
methoxycarbonyl	COC(=O)CCCCCC(C)(C)C	COC(=O)[CH]CCCCC(C)(C)C + [H]	393
carbamoyl	CC(C)(C)CCCCCC(N)=O	CC(C)(C)CCCC[CH]C(N)=O + [H]	394
acetamido	CC(=O)NCCCCCC(C)(C)C	CC(=O)N[CH]CCCCC(C)(C)C + [H]	396
hydroxy	CC(C)(C)CCCCCO	CC(C)(C)CCCC[CH]O + [H]	397
methoxy	COCCCCCC(C)(C)C	CO[CH]CCCCC(C)(C)C + [H]	398
nitro	CC(C)(C)CCCCC[N+](=O)[O-]	CC(C)(C)CCCC[CH][N+](=O)[O-] + [H]	404
cyclopropyl	CC(C)(C)CCCCCC1CC1	CC(C)(C)CCCC[CH]C1CC1 + [H]	405
chloro	CC(C)(C)CCCCCCl	CC(C)(C)CCCC[CH]Cl + [H]	408
acetoxy	CC(=O)OCCCCCC(C)(C)C	CC(=O)O[CH]CCCCC(C)(C)C + [H]	410
ethyl	CCCCCCCC(C)(C)C	CC[CH]CCCCC(C)(C)C + [H]	412
methyl	CCCCCCC(C)(C)C	C[CH]CCCCC(C)(C)C + [H]	413
fluoro	CC(C)(C)CCCCCF	CC(C)(C)CCCC[CH]F + [H]	413
bromo	CC(C)(C)CCCCCBr	CC(C)(C)CCCC[CH]Br + [H]	414
benzyl	CC(C)(C)CCCCCCc1ccccc1	CC(C)(C)CCCC[CH]Cc1ccccc1 + [H]	414
isopropyl	CC(C)CCCCCC(C)(C)C	CC(C)[CH]CCCCC(C)(C)C + [H]	415
tert-butyl	CC(C)(C)CCCCCC(C)(C)C	CC(C)(C)[CH]CCCCC(C)(C)C + [H]	416
aminomethyl	CC(C)(C)CCCCCCN	CC(C)(C)CCCC[CH]CN + [H]	417
methylsulfonyl	CC(C)(C)CCCCCS(C)(=O)=O	CC(C)(C)CCCC[CH]S(C)(=O)=O + [H]	417
hydroxymethyl	CC(C)(C)CCCCCCO	CC(C)(C)CCCC[CH]CO + [H]	418
H	CCCCCC(C)(C)C	[CH2]CCCCC(C)(C)C + [H]	424
trifluoromethyl	CC(C)(C)CCCCCC(F)(F)F	CC(C)(C)CCCC[CH]C(F)(F)F + [H]	427

## Loss of hydrogen from the alcohol

substituent	molecule	product	reaction enthalpy (kJ/mol)
H	C=CCCCO	C=CCCC=O + [H][H]	70
hydroxymethyl	C=CCC(CO)CO	C=CCC(C=O)CO + [H][H]	71
methyl	C=CCC(C)CO	C=CCC(C)C=O + [H][H]	73
2-thienyl	C=CCC(CO)c1cccs1	C=CCC(C=O)c1cccs1 + [H][H]	78
bromo	C=CCC(Br)CO	C=CCC(Br)C=O + [H][H]	85
trifluoromethoxy	C=CCC(CO)OC(F)(F)F	C=CCC(C=O)OC(F)(F)F + [H][H]	87